Electron affinities of radicals, calculated (isolated molecules, 298.15 K, ±0.5 kcal/mol)

| radical | anion | electron affinity (kcal/mol) |
| --- | --- | --- |
| [O]B(O)C1CNCOC1 | [O-]B(O)C1CNCOC1 | 77.3 |
| OB(O)C1C[N]COC1 | OB(O)C1C[N-]COC1 | 37.0 |
| N#CN1CCC(C(F)(F)F)[CH]C1=O | N#CN1CCC(C(F)(F)F)[CH-]C1=O | 62.5 |